# Proton affinities (calculated, gas phase, 298.15 K, ±1.9 kJ/mol)

## C1=CN(C2CO2)CC1

ion formed	atom	proton affinity (kJ/mol)
C1=C[NH+](C2CO2)CC1	N	910

## C1=CNCC1

ion formed	atom	proton affinity (kJ/mol)
C1=C[NH2+]CC1	N	915

## C=C(C)N1C=CCC1

ion formed	atom	proton affinity (kJ/mol)
C=C(C)[NH+]1C=CCC1	N	922

## CC(=O)N1C=CCC1

ion formed	atom	proton affinity (kJ/mol)
CC(=[OH+])N1C=CCC1	O	916